# Conformers (calculated, isolated molecules, atoms numbered as in the SMILES, hydrogens last, ±0.4 kJ/mol)

## CCC(=O)C(=O)CC(N)=O

conformer,shape,ΔE (kJ/mol)
1,C1-C2-C3-O4 -3°; C2-C3-C5-O6 -34°; C3-C5-C7-C8 -61°; C5-C7-C8-N9 173°; C7-C8-N9-H18 -177°,0.0
2,C1-C2-C3-O4 0°; C2-C3-C5-O6 -28°; C3-C5-C7-C8 -59°; C5-C7-C8-N9 163°; C7-C8-N9-H18 -176°,0.0
3,C1-C2-C3-O4 1°; C2-C3-C5-O6 -3°; C3-C5-C7-C8 -162°; C5-C7-C8-N9 -29°; C7-C8-N9-H18 17°; hydrogen bond N9-H···O6 2.00 Å,1.4
4,C1-C2-C3-O4 -109°; C2-C3-C5-O6 24°; C3-C5-C7-C8 58°; C5-C7-C8-N9 -156°; C7-C8-N9-H18 16°,2.5

19
CCC(=O)C(=O)CC(N)=O conformer 1, 0.0 kJ/mol
C -2.664 -1.612 0.109
C -1.346 -1.401 -0.611
C -0.286 -0.821 0.273
O -0.445 -0.496 1.430
C 1.112 -0.667 -0.330
O 1.531 -1.465 -1.134
C 1.918 0.496 0.195
C 1.169 1.772 -0.140
N 1.674 2.908 0.394
O 0.193 1.758 -0.868
H -2.548 -2.311 0.935
H -3.032 -0.675 0.520
H -3.411 -2.007 -0.576
H -0.948 -2.323 -1.039
H -1.447 -0.709 -1.452
H 2.898 0.495 -0.278
H 2.032 0.402 1.275
H 1.184 3.769 0.229
H 2.415 2.887 1.067

19
CCC(=O)C(=O)CC(N)=O conformer 2, 0.0 kJ/mol
C 0.564 -2.372 -1.900
C -0.382 -1.221 -1.617
C 0.250 -0.138 -0.800
O 1.389 -0.153 -0.388
C -0.607 1.097 -0.502
O -1.489 1.435 -1.254
C -0.226 1.860 0.744
C -0.329 0.914 1.924
N 0.299 1.309 3.057
O -0.979 -0.112 1.847
H 1.438 -2.029 -2.451
H 0.064 -3.139 -2.487
H 0.915 -2.819 -0.972
H -0.765 -0.760 -2.530
H -1.268 -1.546 -1.066
H 0.788 2.248 0.642
H -0.920 2.688 0.871
H 0.304 0.672 3.834
H 0.953 2.067 3.048

19
CCC(=O)C(=O)CC(N)=O conformer 3, 1.4 kJ/mol
C -1.477 1.261 -2.825
C -1.455 0.699 -1.417
C -0.059 0.467 -0.913
O 0.943 0.713 -1.542
C 0.071 -0.109 0.511
O -0.938 -0.283 1.162
C 1.475 -0.368 0.983
C 1.708 -1.291 2.170
N 0.722 -1.361 3.095
O 2.771 -1.869 2.279
H -0.962 2.218 -2.869
H -2.502 1.402 -3.160
H -0.975 0.589 -3.519
H -1.958 1.356 -0.704
H -1.991 -0.250 -1.345
H 2.077 -0.728 0.153
H 1.902 0.608 1.239
H -0.200 -1.034 2.859
H 0.849 -2.020 3.841

19
CCC(=O)C(=O)CC(N)=O conformer 4, 2.5 kJ/mol
C -0.331 -2.528 -0.151
C 1.065 -1.951 -0.404
C 1.012 -0.455 -0.425
O 1.144 0.231 -1.415
C 0.797 0.260 0.916
O 1.105 -0.272 1.955
C 0.257 1.667 0.818
C -1.059 1.623 0.069
N -1.437 2.772 -0.541
O -1.742 0.616 0.072
H -1.023 -2.220 -0.933
H -0.729 -2.186 0.801
H -0.285 -3.615 -0.135
H 1.462 -2.282 -1.361
H 1.738 -2.260 0.396
H 0.091 2.043 1.826
H 0.982 2.302 0.310
H -0.780 3.513 -0.690
H -2.265 2.744 -1.108

## CCC(=O)C(=O)C[C@H]1CO1

conformer,shape,ΔE (kJ/mol)
1,C1-C2-C3-O4 1°; C2-C3-C5-O6 -23°; C3-C5-C7-C8 -84°; C5-C7-C8-C9 -45°,0.0
2,C1-C2-C3-O4 0°; C2-C3-C5-O6 5°; C3-C5-C7-C8 167°; C5-C7-C8-C9 -150°,2.5
3,C1-C2-C3-O4 0°; C2-C3-C5-O6 -2°; C3-C5-C7-C8 -180°; C5-C7-C8-C9 94°,2.6
4,C1-C2-C3-O4 111°; C2-C3-C5-O6 -19°; C3-C5-C7-C8 -86°; C5-C7-C8-C9 -44°,3.3

## CCC(=O)C(=O)CC=O

conformer,shape,ΔE (kJ/mol)
1,C1-C2-C3-O4 3°; C2-C3-C5-O6 24°; C3-C5-C7-C8 67°; C5-C7-C8-O9 2°,0.0
2,C1-C2-C3-O4 -107°; C2-C3-C5-O6 21°; C3-C5-C7-C8 67°; C5-C7-C8-O9 7°,2.8
3,C1-C2-C3-O4 -93°; C2-C3-C5-O6 -13°; C3-C5-C7-C8 -69°; C5-C7-C8-O9 -6°,5.3
4,C1-C2-C3-O4 -2°; C2-C3-C5-O6 3°; C3-C5-C7-C8 -177°; C5-C7-C8-O9 -126°,5.7
5,C1-C2-C3-O4 -102°; C2-C3-C5-O6 10°; C3-C5-C7-C8 -175°; C5-C7-C8-O9 -126°,9.2

17
CCC(=O)C(=O)CC=O conformer 1, 0.0 kJ/mol
C 2.292 -1.524 0.382
C 1.452 -0.308 0.721
C 0.405 -0.020 -0.312
O 0.193 -0.699 -1.292
C -0.430 1.250 -0.114
O -0.001 2.177 0.531
C -1.777 1.258 -0.792
C -2.684 0.237 -0.154
O -2.353 -0.441 0.788
H 2.814 -1.383 -0.563
H 3.031 -1.702 1.160
H 1.670 -2.410 0.284
H 0.924 -0.430 1.671
H 2.052 0.596 0.841
H -2.225 2.248 -0.707
H -1.674 1.008 -1.849
H -3.689 0.144 -0.594

17
CCC(=O)C(=O)CC=O conformer 2, 2.8 kJ/mol
C 0.463 0.088 -2.197
C 0.845 -1.095 -1.303
C 0.696 -0.725 0.141
O 1.615 -0.522 0.904
C -0.734 -0.602 0.687
O -1.656 -1.147 0.130
C -0.880 0.200 1.955
C -0.551 1.649 1.699
O -0.339 2.090 0.596
H -0.571 0.384 -2.031
H 1.097 0.948 -1.993
H 0.577 -0.188 -3.243
H 1.880 -1.389 -1.463
H 0.189 -1.939 -1.514
H -0.203 -0.174 2.725
H -1.904 0.122 2.320
H -0.525 2.302 2.586

17
CCC(=O)C(=O)CC=O conformer 3, 5.3 kJ/mol
C -1.314 -0.496 -2.258
C 0.107 -0.254 -1.742
C 0.065 0.453 -0.420
O 0.117 1.656 -0.287
C -0.133 -0.409 0.834
O -0.475 -1.564 0.741
C 0.115 0.284 2.150
C 1.585 0.584 2.310
O 2.424 0.208 1.530
H -1.280 -0.994 -3.224
H -1.874 -1.126 -1.570
H -1.842 0.448 -2.380
H 0.625 -1.204 -1.624
H 0.662 0.379 -2.431
H -0.211 -0.359 2.968
H -0.433 1.226 2.200
H 1.861 1.168 3.203

17
CCC(=O)C(=O)CC=O conformer 4, 5.7 kJ/mol
C -0.873 2.822 0.611
C -0.394 1.438 1.003
C -0.223 0.528 -0.178
O -0.468 0.832 -1.324
C 0.295 -0.890 0.114
O 0.485 -1.246 1.254
C 0.541 -1.769 -1.087
C 0.966 -3.155 -0.681
O 1.975 -3.679 -1.082
H -0.156 3.311 -0.044
H -1.820 2.770 0.078
H -1.008 3.439 1.497
H -1.082 0.945 1.694
H 0.559 1.467 1.536
H 1.294 -1.314 -1.730
H -0.382 -1.816 -1.671
H 0.290 -3.683 0.010

## CCC(=O)C(=O)CCC(=O)O

conformer,shape,ΔE (kJ/mol)
1,C1-C2-C3-O4 -1°; C2-C3-C5-O6 -10°; C3-C5-C7-C8 -168°; C5-C7-C8-C9 67°; C7-C8-C9-O10 7°,0.0
2,C1-C2-C3-O4 0°; C2-C3-C5-O6 13°; C3-C5-C7-C8 163°; C5-C7-C8-C9 -65°; C7-C8-C9-O10 -4°,0.1
3,C1-C2-C3-O4 107°; C2-C3-C5-O6 -22°; C3-C5-C7-C8 -158°; C5-C7-C8-C9 64°; C7-C8-C9-O10 1°,2.5
4,C1-C2-C3-O4 -96°; C2-C3-C5-O6 -2°; C3-C5-C7-C8 -166°; C5-C7-C8-C9 67°; C7-C8-C9-O10 5°,4.4
5,C1-C2-C3-O4 0°; C2-C3-C5-O6 -1°; C3-C5-C7-C8 -180°; C5-C7-C8-C9 -180°; C7-C8-C9-O10 -1°,5.5

## CCC(=O)C(=O)CCC(C)=O

conformer,shape,ΔE (kJ/mol)
1,C1-C2-C3-O4 -1°; C2-C3-C5-O6 24°; C3-C5-C7-C8 130°; C5-C7-C8-C9 -59°; C7-C8-C9-C10 -172°,0.0
2,C1-C2-C3-O4 106°; C2-C3-C5-O6 -23°; C3-C5-C7-C8 -157°; C5-C7-C8-C9 62°; C7-C8-C9-C10 -175°,3.1
3,C1-C2-C3-O4 -97°; C2-C3-C5-O6 -4°; C3-C5-C7-C8 -172°; C5-C7-C8-C9 66°; C7-C8-C9-C10 -165°,5.5
4,C1-C2-C3-O4 -94°; C2-C3-C5-O6 -10°; C3-C5-C7-C8 -152°; C5-C7-C8-C9 63°; C7-C8-C9-C10 180°,5.7
5,C1-C2-C3-O4 95°; C2-C3-C5-O6 8°; C3-C5-C7-C8 148°; C5-C7-C8-C9 -63°; C7-C8-C9-C10 -175°,5.7

## CCC(=O)C(=O)CS(C)(=O)=O

conformer,shape,ΔE (kJ/mol)
1,C1-C2-C3-O4 0°; C2-C3-C5-O6 -27°; C3-C5-C7-S8 -90°; C5-C7-S8-C9 -75°,0.0
2,C1-C2-C3-O4 -1°; C2-C3-C5-O6 -24°; C3-C5-C7-S8 -65°; C5-C7-S8-C9 108°,1.7
3,C1-C2-C3-O4 111°; C2-C3-C5-O6 -22°; C3-C5-C7-S8 -93°; C5-C7-S8-C9 -74°,3.0
4,C1-C2-C3-O4 89°; C2-C3-C5-O6 20°; C3-C5-C7-S8 92°; C5-C7-S8-C9 75°,6.1